Heats of reaction (computed, gas phase, 298.15 K, ±0.4 to 0.9 kcal/mol):

{"reaction": "CN(C)C1=NCCO1 + ClCl -> CN(C)C1=NC(Cl)CO1 + Cl", "type": "chlorination of a saturated carbon", "reaction_enthalpy_kcal_per_mol": -33.5, "gibbs_energy_of_reaction_kcal_per_mol": -32.9}
{"reaction": "CN(C)C1=NCCO1 + [H][H] -> CN(C)C1NCCO1", "type": "hydrogenation of the C=N bond", "reaction_enthalpy_kcal_per_mol": -7.7, "gibbs_energy_of_reaction_kcal_per_mol": 2.2}
{"reaction": "CN(C)C1=NCCO1 + ClCl -> CN(C)C1=NCC(Cl)O1 + Cl", "type": "chlorination of a saturated carbon", "reaction_enthalpy_kcal_per_mol": -33.0, "gibbs_energy_of_reaction_kcal_per_mol": -31.9}
{"reaction": "COc1ccc(C2=NCCO2)cc1 + ClCl -> COc1ccc(C2=NCCO2)c(Cl)c1 + Cl", "type": "chlorination of the aromatic ring", "reaction_enthalpy_kcal_per_mol": -24.5, "gibbs_energy_of_reaction_kcal_per_mol": -23.7}
{"reaction": "COc1ccc(C2=NCCO2)cc1 + [H][H] -> COc1ccc(C2NCCO2)cc1", "type": "hydrogenation of the C=N bond", "reaction_enthalpy_kcal_per_mol": -7.0, "gibbs_energy_of_reaction_kcal_per_mol": 1.8}
{"reaction": "COc1ccc(C2=NCCO2)cc1 + ClCl -> COc1ccc(C2=NCC(Cl)O2)cc1 + Cl", "type": "chlorination of a saturated carbon", "reaction_enthalpy_kcal_per_mol": -32.4, "gibbs_energy_of_reaction_kcal_per_mol": -31.1}
{"reaction": "COc1ccc(C2=NCCO2)cc1 + O[N+](=O)[O-] -> COc1ccc(C2=NCCO2)c([N+](=O)[O-])c1 + O", "type": "nitration of the aromatic ring with nitric acid", "reaction_enthalpy_kcal_per_mol": -24.4, "gibbs_energy_of_reaction_kcal_per_mol": -22.4}
{"reaction": "CP(C)C1=NCCO1 + ClCl -> CP(CCl)C1=NCCO1 + Cl", "type": "chlorination of a saturated carbon", "reaction_enthalpy_kcal_per_mol": -26.9, "gibbs_energy_of_reaction_kcal_per_mol": -26.0}
{"reaction": "CP(C)C1=NCCO1 + [H][H] -> CP(C)C1NCCO1", "type": "hydrogenation of the C=N bond", "reaction_enthalpy_kcal_per_mol": -9.7, "gibbs_energy_of_reaction_kcal_per_mol": -0.7}
{"reaction": "CP(C)C1=NCCO1 + ClCl -> CP(C)C1=NCC(Cl)O1 + Cl", "type": "chlorination of a saturated carbon", "reaction_enthalpy_kcal_per_mol": -32.6, "gibbs_energy_of_reaction_kcal_per_mol": -31.6}
{"reaction": "CS(=O)(=O)C1=NCCO1 + [H][H] -> CS(=O)(=O)C1NCCO1", "type": "hydrogenation of the C=N bond", "reaction_enthalpy_kcal_per_mol": -20.7, "gibbs_energy_of_reaction_kcal_per_mol": -11.6}
{"reaction": "CS(=O)(=O)C1=NCCO1 + ClCl -> CS(=O)(=O)C1=NCC(Cl)O1 + Cl", "type": "chlorination of a saturated carbon", "reaction_enthalpy_kcal_per_mol": -30.1, "gibbs_energy_of_reaction_kcal_per_mol": -29.0}
{"reaction": "CS(=O)(=O)C1=NCCO1 + ClCl -> CS(=O)(=O)C1=NC(Cl)CO1 + Cl", "type": "chlorination of a saturated carbon", "reaction_enthalpy_kcal_per_mol": -29.1, "gibbs_energy_of_reaction_kcal_per_mol": -28.0}
{"reaction": "CS(=O)C1=NCCO1 + [H][H] -> CS(=O)C1NCCO1", "type": "hydrogenation of the C=N bond", "reaction_enthalpy_kcal_per_mol": -20.6, "gibbs_energy_of_reaction_kcal_per_mol": -11.3}
{"reaction": "CS(=O)C1=NCCO1 + ClCl -> CS(=O)C1=NCC(Cl)O1 + Cl", "type": "chlorination of a saturated carbon", "reaction_enthalpy_kcal_per_mol": -30.8, "gibbs_energy_of_reaction_kcal_per_mol": -29.9}
{"reaction": "CS(=O)C1=NCCO1 + ClCl -> O=S(CCl)C1=NCCO1 + Cl", "type": "chlorination of a saturated carbon", "reaction_enthalpy_kcal_per_mol": -24.4, "gibbs_energy_of_reaction_kcal_per_mol": -24.0}
{"reaction": "C[Si](C)(C)C1=NCCO1 + ClCl -> C[Si](C)(C)C1=NC(Cl)CO1 + Cl", "type": "chlorination of a saturated carbon", "reaction_enthalpy_kcal_per_mol": -31.2, "gibbs_energy_of_reaction_kcal_per_mol": -30.0}
{"reaction": "C[Si](C)(C)C1=NCCO1 + ClCl -> C[Si](C)(C)C1=NCC(Cl)O1 + Cl", "type": "chlorination of a saturated carbon", "reaction_enthalpy_kcal_per_mol": -33.3, "gibbs_energy_of_reaction_kcal_per_mol": -32.1}
{"reaction": "C[Si](C)(C)C1=NCCO1 + [H][H] -> C[Si](C)(C)C1NCCO1", "type": "hydrogenation of the C=N bond", "reaction_enthalpy_kcal_per_mol": -7.7, "gibbs_energy_of_reaction_kcal_per_mol": 1.4}
{"reaction": "Cc1ccc(C2=NCCO2)cc1 + O[N+](=O)[O-] -> Cc1ccc(C2=NCCO2)cc1[N+](=O)[O-] + O", "type": "nitration of the aromatic ring with nitric acid", "reaction_enthalpy_kcal_per_mol": -28.3, "gibbs_energy_of_reaction_kcal_per_mol": -26.1}
{"reaction": "Cc1ccc(C2=NCCO2)cc1 + ClCl -> Cc1ccc(C2=NCCO2)cc1Cl + Cl", "type": "chlorination of the aromatic ring", "reaction_enthalpy_kcal_per_mol": -30.0, "gibbs_energy_of_reaction_kcal_per_mol": -28.7}
{"reaction": "Cc1ccc(C2=NCCO2)cc1 + O[N+](=O)[O-] -> Cc1ccc(C2=NCCO2)c([N+](=O)[O-])c1 + O", "type": "nitration of the aromatic ring with nitric acid", "reaction_enthalpy_kcal_per_mol": -24.7, "gibbs_energy_of_reaction_kcal_per_mol": -22.7}
{"reaction": "Cc1ccc(C2=NCCO2)cc1 + [H][H] -> Cc1ccc(C2NCCO2)cc1", "type": "hydrogenation of the C=N bond", "reaction_enthalpy_kcal_per_mol": -7.3, "gibbs_energy_of_reaction_kcal_per_mol": 2.0}
{"reaction": "ClC1=NCCO1 + ClCl -> ClC1=NC(Cl)CO1 + Cl", "type": "chlorination of a saturated carbon", "reaction_enthalpy_kcal_per_mol": -29.9, "gibbs_energy_of_reaction_kcal_per_mol": -28.9}
{"reaction": "ClC1=NCCO1 + ClCl -> ClC1=NCC(Cl)O1 + Cl", "type": "chlorination of a saturated carbon", "reaction_enthalpy_kcal_per_mol": -30.8, "gibbs_energy_of_reaction_kcal_per_mol": -29.8}
{"reaction": "ClC1=NCCO1 + [H][H] -> ClC1NCCO1", "type": "hydrogenation of the C=N bond", "reaction_enthalpy_kcal_per_mol": -19.9, "gibbs_energy_of_reaction_kcal_per_mol": -10.9}